**Heats of reaction (calculated, isolated molecules, 298.15 K, from a machine-learned potential, ±0.03 eV)**

{"reaction": "Cc1ccncc1 + O[N+](=O)[O-] (nitric acid) → Cc1ccncc1[N+](=O)[O-] + O (water)", "type": "nitration of the aromatic ring with nitric acid", "heat_of_reaction_ev": -1.169, "delta_g_ev": -1.080, "log10_k": 18.2}
{"reaction": "CP(C)(=O)CO + ClCl (chlorine) → CP(=O)(CO)CCl + Cl (hydrogen chloride)", "type": "chlorination of a saturated carbon", "heat_of_reaction_ev": -1.069, "delta_g_ev": -1.049, "log10_k": 17.7}
{"reaction": "Sc1ccncc1S + ClCl (chlorine) → Sc1cnc(Cl)cc1S + Cl (hydrogen chloride)", "type": "chlorination of the aromatic ring", "heat_of_reaction_ev": -1.311, "delta_g_ev": -1.290, "log10_k": 21.8}
{"reaction": "C=CCOC=CP(C)C + ClCl (chlorine) → C=CC(Cl)OC=CP(C)C + Cl (hydrogen chloride)", "type": "chlorination of a saturated carbon", "heat_of_reaction_ev": -1.344, "delta_g_ev": -1.312, "log10_k": 22.2}